**Bonds broken and formed (calculated, isolated molecules, 298.15 K, bond dissociation enthalpies in kcal/mol, ±0.5 kcal/mol)**

CC(C)c1cc(C=O)no1 + Cl (hydrogen chloride) -> CCl (chloromethane) + CCc1cc(C=O)no1
Broken: C-C in CC(C)c1cc(C=O)no1 76.4, Cl-H in Cl (hydrogen chloride) 103.0
Formed: C-Cl in CCl (chloromethane) 83.6, C-H in CCc1cc(C=O)no1 87.3
ΔH = 179.4 - 170.9 = 8.5 kcal/mol